Reaction enthalpies from bond strengths, computed (isolated molecules, 298.15 K, bond dissociation enthalpies in kJ/mol, ±2 kJ/mol):

CC(=O)CCC(O)C(N)O + chlorine, ClCl -> NC(O)C(O)Cl + CC(=O)CCCl
Broken: C-C in CC(=O)CCC(O)C(N)O 366, Cl-Cl in chlorine, ClCl 242
Formed: C-Cl in NC(O)C(O)Cl 348, C-Cl in CC(=O)CCCl 353
ΔH = 608 - 701 = -93 kJ/mol

CN(CC1CC1)C(=O)CCF + water, O -> hydroxycyclopropane, OC1CC1 + CN(C)C(=O)CCF
Broken: C-C in CN(CC1CC1)C(=O)CCF 387, O-H in water, O 496
Formed: C-O in hydroxycyclopropane, OC1CC1 430, C-H in CN(C)C(=O)CCF 391
ΔH = 883 - 821 = 62 kJ/mol